Reaction enthalpies from bond strengths, calculated (isolated molecules, 298.15 K, bond dissociation enthalpies in kJ/mol, machine-learned potential, ±3 kJ/mol)

CC(=O)Nc1ncccc1NS(=O)(=O)c1n[nH]cc1[N+](=O)[O-] + ClCl (chlorine) -> O=C(CCl)Nc1ncccc1NS(=O)(=O)c1n[nH]cc1[N+](=O)[O-] + Cl (hydrogen chloride)
Broken: C-H in CC(=O)Nc1ncccc1NS(=O)(=O)c1n[nH]cc1[N+](=O)[O-] 399.4, Cl-Cl in ClCl (chlorine) 242.0
Formed: C-Cl in O=C(CCl)Nc1ncccc1NS(=O)(=O)c1n[nH]cc1[N+](=O)[O-] 334.3, H-Cl in Cl (hydrogen chloride) 431.1
ΔH = 641.4 - 765.4 = -124.0 kJ/mol